# Bracelet cut from germanium, Ge82H92, heated, 1.5 ps at each temperature, computed

temperature (K),bonds left from before heating,pieces,outcome
300,100%,1,holds its shape
700,100%,1,holds its shape
1100,100%,1,holds its shape
1600,100%,1,holds its shape
2200,96%,2,loses a piece

Pieces at the end of 2200 K: Ge81H90 and GeH2

* * *

# Cross cut from gold, Au52

Root-mean-square spreads of the atoms along three axes (Å): as cut 3.7 × 3.7 × 3.7, relaxed 3.1 × 2.6 × 2.2

Energy released: 37.3 eV, error not measured

As cut (Å):
Au -8.08 0.01 -0.03
Au -8.11 2.00 -2.03
Au -6.11 0.03 -2.02
Au -6.09 2.05 -0.01
Au -4.07 -0.00 -0.02
Au -4.08 2.06 -2.00
Au -2.02 0.00 -2.06
Au -2.02 2.03 -0.00
Au 0.01 -8.10 0.01
Au -0.02 -6.10 -1.99
Au 0.01 -4.05 -0.02
Au 0.02 -2.03 -2.05
Au -0.02 0.04 -8.08
Au -0.03 -0.01 -4.03
Au -0.01 -0.04 -0.05
Au 0.03 0.01 4.05
Au 0.01 -0.01 8.08
Au 0.01 2.01 -10.11
Au -0.02 2.02 -6.06
Au -0.01 2.02 -1.99
Au -0.01 2.00 1.98
Au -0.01 2.03 6.06
Au 0.01 4.06 -0.01
Au 0.01 6.06 -2.02
Au -0.03 8.11 -0.05
Au -0.00 10.10 -2.03
Au 1.99 -8.07 -2.02
Au 2.00 -6.04 -0.02
Au 2.05 -4.03 -2.02
Au 2.05 -2.00 -0.03
Au 2.03 -0.01 -10.13
Au 2.02 0.01 -6.08
Au 1.97 -0.04 -2.04
Au 2.04 -0.03 2.01
Au 2.03 -0.01 6.09
Au 2.05 1.98 -8.11
Au 1.99 2.01 -4.03
Au 2.07 2.01 0.01
Au 1.98 2.03 4.02
Au 2.01 2.01 8.10
Au 2.05 4.05 -2.00
Au 2.01 6.05 -0.06
Au 2.01 8.09 -2.02
Au 2.01 10.11 -0.01
Au 4.04 0.00 0.01
Au 4.05 2.01 -2.01
Au 6.07 0.04 -2.00
Au 6.04 2.00 0.03
Au 8.07 0.01 -0.00
Au 8.07 2.02 -2.04
Au 10.08 -0.02 -2.01
Au 10.13 2.03 -0.00

Relaxed (Å):
Au -3.32 -2.94 -0.46
Au -3.60 0.31 -3.95
Au -3.33 -2.27 -3.05
Au -3.56 -0.21 -1.13
Au -2.05 -1.10 1.00
Au -2.58 2.20 -2.12
Au -1.87 2.21 -4.75
Au -2.12 1.56 0.48
Au -0.99 -3.58 0.81
Au -1.07 -3.56 -1.89
Au 0.64 -1.64 1.87
Au -1.33 -0.36 -2.71
Au -1.12 -0.31 -5.58
Au -1.06 -2.70 -4.41
Au 0.14 0.01 -0.45
Au -0.89 0.56 2.72
Au 0.45 -0.91 4.54
Au -0.60 1.85 -7.11
Au 0.70 3.10 -5.10
Au 0.32 1.90 -2.49
Au -0.34 3.06 1.96
Au 1.21 1.70 4.04
Au -1.17 3.93 -0.50
Au -0.99 4.28 -3.20
Au 0.56 5.44 1.04
Au 0.28 6.06 -1.62
Au 1.36 -3.36 -3.20
Au 1.22 -2.75 -0.59
Au 3.48 -1.93 -2.03
Au 3.19 -1.52 0.74
Au 1.24 -1.98 -5.58
Au 3.50 -0.74 -4.58
Au 1.26 -0.62 -3.06
Au 1.82 1.05 1.45
Au 2.86 -0.68 3.37
Au 1.54 0.66 -5.93
Au 2.96 1.93 -3.99
Au 1.62 3.15 -0.24
Au 2.10 3.94 2.80
Au 3.83 1.96 3.25
Au 1.84 4.27 -2.99
Au 3.15 6.18 1.74
Au 2.99 5.52 -0.90
Au 1.67 7.72 0.03
Au 2.73 0.77 -1.08
Au 4.08 3.21 -1.84
Au 4.92 0.55 -2.66
Au 4.24 3.78 0.95
Au 5.12 -0.08 1.99
Au 5.42 1.58 -0.18
Au 5.59 -1.11 -0.52
Au 6.25 2.44 2.22

* * *

# Ring cut from diamond, C75H98, heated, 1.5 ps at each temperature

| temperature (K) | bonds left from before heating | pieces | outcome |
| --- | --- | --- | --- |
| 300 | 100% | 1 | holds its shape |
| 700 | 100% | 1 | holds its shape |
| 1100 | 100% | 1 | holds its shape |
| 1600 | 100% | 1 | holds its shape |
| 2200 | 100% | 1 | holds its shape |

* * *

# Starfish cut from germanium, Ge22H28, heated, 1.5 ps at each temperature

temperature (K),bonds left from before heating,pieces,outcome
300,100%,1,holds its shape
700,100%,1,holds its shape
1100,100%,1,holds its shape
1600,100%,1,holds its shape
2200,100%,1,holds its shape

* * *

# Tree cut from silicon, H28Si21, heated, 1.5 ps at each temperature

temperature (K)  bonds left from before heating  pieces  outcome
300              100%                            1       holds its shape
700              100%                            1       holds its shape
1100             100%                            1       holds its shape
1600             100%                            1       holds its shape
2200             100%                            1       holds its shape

Relaxed (Å):
Si -1.18 1.55 4.20
Si -1.15 1.67 9.86
Si -1.37 3.33 11.53
Si -0.13 -0.07 5.51
Si 0.20 0.04 10.86
Si 0.68 2.71 3.39
Si 0.05 2.72 8.15
Si -0.05 2.60 13.31
Si -0.23 5.20 10.70
Si 1.24 -1.46 4.23
Si 1.43 -1.31 9.41
Si 1.51 1.35 1.68
Si 1.28 1.30 6.78
Si 1.58 1.41 12.15
Si 1.41 4.14 9.41
Si 2.72 -0.22 2.91
Si 2.76 0.06 8.07
Si 2.30 2.58 5.10
Si 2.80 2.81 10.73
Si 4.00 1.25 4.21
Si 4.12 1.48 9.33
H -1.99 0.99 3.09
H -2.05 2.39 5.05
H -2.45 1.13 9.40
H -2.78 3.62 11.90
H -1.06 -0.86 6.35
H -0.63 -0.78 11.77
H 0.39 4.10 2.96
H -0.87 3.54 7.32
H 0.48 3.74 14.10
H -0.78 1.70 14.22
H 0.32 6.04 11.79
H -1.08 6.04 9.83
H 0.42 -2.32 3.35
H 2.00 -2.34 5.15
H 0.54 -2.11 8.53
H 2.25 -2.25 10.21
H 0.41 0.76 0.88
H 2.42 2.09 0.78
H 2.52 0.64 13.01
H 2.23 5.05 8.57
H 3.54 -1.13 2.07
H 3.60 -0.78 7.17
H 2.75 3.90 5.61
H 3.67 3.69 11.55
H 4.82 0.59 5.25
H 4.89 2.03 3.32
H 5.08 0.69 10.14
H 4.89 2.34 8.40

* * *

# Wagon cut from copper chloride, Cu19Cl19

Root-mean-square spreads of the atoms along three axes (Å): as cut 4.0 × 3.8 × 1.9, relaxed 3.4 × 2.3 × 1.9

Energy released: 26.0 eV, ±2%